**Computed tautomeric equilibria (gas phase, 298.15 K, ±0.5 kcal/mol)**

{"tautomer_a": "CC(C)(C)c1cc(C(N)=O)no1", "tautomer_b": "CC(C)(C)c1cc(C(=N)O)no1", "delta_h_a_to_b_kcal_per_mol": 12.6, "delta_g_a_to_b_kcal_per_mol": 13.3, "b_at_equilibrium": "<1"}
{"tautomer_a": "CC(C)(C)c1cc(O)on1", "tautomer_b": "CC(C)(C)C1=NOC(=O)C1", "delta_h_a_to_b_kcal_per_mol": -6.7, "delta_g_a_to_b_kcal_per_mol": -6.9, "b_at_equilibrium": ">99"}
{"tautomer_a": "CC(C)(C)c1cc(O)on1", "tautomer_b": "CC(C)(C)c1cc(=O)o[nH]1", "delta_h_a_to_b_kcal_per_mol": -1.3, "delta_g_a_to_b_kcal_per_mol": -1.1, "b_at_equilibrium": 87}
{"tautomer_a": "CC(C)c1cc(O)no1", "tautomer_b": "CC(C)c1cc(=O)[nH]o1", "delta_h_a_to_b_kcal_per_mol": 3.5, "delta_g_a_to_b_kcal_per_mol": 3.6, "b_at_equilibrium": "<1"}
{"tautomer_a": "CCc1cc(C(C)=O)on1", "tautomer_b": "C=C(O)c1cc(CC)no1", "delta_h_a_to_b_kcal_per_mol": 10.6, "delta_g_a_to_b_kcal_per_mol": 11.2, "b_at_equilibrium": "<1"}